## Computed electron affinities of radicals (gas phase, 298.15 K, ±1.9 kJ/mol)

radical: anion | electron affinity (kJ/mol)
[O]P(=O)(O)OCCCF: O=P([O-])(O)OCCCF | 428
[O]S(=O)(=O)OCCCS: O=S(=O)([O-])OCCCS | 485
[O]CCCC[N+](=O)[O-]: O=[N+]([O-])CCCC[O-] | 237
O=[N+]([O-])CCC[S]: O=[N+]([O-])CCC[S-] | 246
[O]B(O)CCCO: [O-]B(O)CCCO | 333
[O]CCCC(F)(F)F: [O-]CCCC(F)(F)F | 218
[O]CCCCCBr: [O-]CCCCCBr | 212
[O]CCCCCCF: [O-]CCCCCCF | 197